## Heats of reaction, calculated (isolated molecules, 298.15 K, ±3 kJ/mol)

reaction	type	heat of reaction (kJ/mol)
O=C(O)c1ncccc1CO ⇌ O=Cc1cccnc1C(=O)O + hydrogen, [H][H]	loss of hydrogen from the alcohol	84.4
O=C(O)c1ncccc1CO + nitric acid, O[N+](=O)[O-] ⇌ O=C(O)c1ncc([N+](=O)[O-])cc1CO + water, O	nitration of the aromatic ring with nitric acid	-107.1